Geometry and vibrations, calculated (isolated molecules, Å, at the energy minimum):

COC(=O)c1c(F)c(C)c2ccc(S(N)(=O)=O)cc2c1C, C14H14FNO4S

Vibrational wavenumbers, cm⁻¹: 24, 35, 51, 63, 83, 108, 124, 136, 156, 159, 168, 170, 186, 204, 213, 241, 262, 290, 309, 324, 330, 368, 388, 399, 414, 450, 458, 492, 512, 520, 566, 574, 596, 612, 628, 639, 686, 720, 756, 782, 797, 835, 854, 876, 918, 932, 964, 985, 1013, 1057, 1061, 1065, 1084, 1093, 1101, 1124, 1136, 1184, 1185, 1199, 1222, 1257, 1277, 1319, 1382, 1398, 1410, 1419, 1426, 1437, 1449, 1467, 1479, 1494, 1497, 1501, 1504, 1506, 1512, 1545, 1590, 1629, 1655, 1671, 1788, 3044, 3047, 3067, 3105, 3108, 3150, 3159, 3164, 3185, 3201, 3216, 3224, 3537, 3653
Zero-point energy: 166.3 kcal/mol
Entropy at 298.15 K (vibrations below 60 cm^-1 counted as 60): 616.3 J/(mol K)
Rotational constants (GHz): 0.608, 0.146, 0.124

35
COC(=O)c1c(F)c(C)c2ccc(S(N)(=O)=O)cc2c1C
H 2.9370 2.5724 -4.4285
C 2.3257 1.6975 -4.6328
C -1.7201 0.6407 1.8580
C 1.9034 -1.3645 -0.9113
O 1.4530 1.4379 -3.5252
H -3.1622 -3.9947 3.3255
C 1.1048 0.9984 -1.2560
O 3.2791 1.1512 -2.2502
O -1.3584 -2.8040 4.4719
C -1.8352 -0.5350 2.5495
C -0.6712 2.0211 0.0969
H 2.5775 -1.1367 -1.7299
S -1.1405 -3.1261 3.0983
H -1.3008 4.0404 -0.2258
C -1.0032 -1.6182 2.2031
C 0.2575 2.0713 -0.9013
H -2.5823 2.9661 0.3316
H 0.5526 -2.3640 0.9812
O -0.0705 -3.9735 2.6794
H -2.5404 -0.6378 3.3615
N -2.5576 -3.7577 2.5523
C -1.5245 3.2078 0.4331
H 1.6728 1.8724 -5.4794
H 1.2992 -2.2289 -1.1867
F 0.4228 3.2153 -1.5877
H 2.5122 -1.6475 -0.0528
C -0.0765 -1.5148 1.2000
C 2.0820 1.2027 -2.3694
C 0.0599 -0.3068 0.4728
H 2.9721 0.8427 -4.8121
C 1.0268 -0.1926 -0.5728
C -0.7807 0.7889 0.8044
H -2.3520 1.4754 2.1232
H -2.4075 -4.5290 1.9185
H -1.3548 3.5296 1.4606

CP(C)COC(=O)OCOc1ccccc1, C11H15O4P

Vibrational wavenumbers, cm⁻¹: 25, 34, 52, 58, 70, 89, 112, 159, 188, 202, 218, 227, 243, 268, 312, 356, 398, 416, 424, 478, 514, 557, 622, 626, 669, 691, 701, 728, 738, 774, 789, 794, 797, 837, 841, 911, 915, 925, 964, 977, 981, 986, 1001, 1019, 1044, 1094, 1103, 1133, 1171, 1183, 1191, 1235, 1293, 1312, 1317, 1318, 1331, 1342, 1354, 1359, 1444, 1458, 1460, 1471, 1478, 1482, 1490, 1526, 1533, 1641, 1648, 1799, 3031, 3035, 3078, 3108, 3115, 3126, 3128, 3134, 3144, 3182, 3185, 3193, 3205, 3213, 3218
Zero-point energy: 155.8 kcal/mol
Entropy at 298.15 K (vibrations below 60 cm^-1 counted as 60): 546.6 J/(mol K)
Rotational constants (GHz): 0.642, 0.375, 0.290

31
CP(C)COC(=O)OCOc1ccccc1
H -2.9617 -0.2757 1.1379
C -2.7833 -1.1311 0.4928
C -1.1871 0.0369 -2.3884
H 1.2336 1.5537 0.9613
C -1.9168 1.4567 -0.5752
H 0.1981 0.9103 -3.7662
H -1.0834 3.4251 -0.5470
C -1.9483 0.2384 -1.2438
H -2.5023 1.6138 0.3178
H 0.9999 -0.3070 3.1900
H 1.8914 -1.8411 3.1229
P 2.7573 -0.2612 1.5025
C 1.7282 0.7698 0.3903
C -1.1107 2.4779 -1.0667
C -0.3490 2.2907 -2.2144
H 3.6258 -2.4563 0.9274
H 3.8112 -1.3131 -0.3997
H 0.2728 3.0905 -2.5900
C 3.1282 -1.6601 0.3747
C 1.4419 -1.0483 2.5281
O -1.5484 -1.7375 0.8628
H 0.9732 0.1917 -0.1449
C -0.3914 1.0673 -2.8741
H -3.5471 -1.8909 0.6065
H 2.3797 1.2423 -0.3443
O -1.0013 0.0430 2.1619
C -0.7365 -1.0118 1.6487
H 2.2269 -2.0548 -0.0930
O -2.7666 -0.8073 -0.8589
O 0.3989 -1.6886 1.7620
H -1.2334 -0.9232 -2.8812

CS(=O)(=O)c1nnc(O)[nH]1, C3H5N3O3S

Vibrational wavenumbers, cm⁻¹: 32, 108, 138, 205, 255, 284, 328, 353, 393, 413, 471, 517, 557, 561, 690, 736, 738, 789, 976, 983, 1019, 1033, 1096, 1157, 1195, 1234, 1357, 1389, 1425, 1455, 1461, 1505, 1556, 1633, 3063, 3171, 3183, 3649, 3807
Zero-point energy: 64.2 kcal/mol
Entropy at 298.15 K (vibrations below 60 cm^-1 counted as 60): 398.9 J/(mol K)
Rotational constants (GHz): 2.883, 0.750, 0.681

15
CS(=O)(=O)c1nnc(O)[nH]1
O -0.3605 3.3312 1.1147
N 0.2160 1.4311 -0.1065
N -1.4565 1.2516 1.3156
O -0.5681 -1.4004 -2.2120
H 1.2523 -2.1963 0.6679
S 0.3806 -1.0713 -1.1998
N -1.2805 0.0256 0.6951
H -1.0177 3.5673 1.7782
C -0.5570 2.0515 0.8112
H 1.0024 1.7852 -0.6242
H 0.9036 -3.2658 -0.7279
C -0.2908 0.1624 -0.1377
O 1.6749 -0.5636 -1.5535
C 0.5418 -2.4434 -0.1146
H -0.4405 -2.6652 0.2933